## Conformers (computed, isolated molecules, atoms numbered as in the SMILES, hydrogens last, machine-learned potential, ±0.1 kcal/mol)

### CC#CC/C(CC)=N/C

conformer: shape, relative energy (kcal/mol)
1: C3-C4-C5-C6 54°; C4-C5-C6-C7 -104°, 0.00
2: C3-C4-C5-C6 -64°; C4-C5-C6-C7 -95°, 0.21
3: C3-C4-C5-C6 -61°; C4-C5-C6-C7 -84°, 0.34
4: C3-C4-C5-C6 47°; C4-C5-C6-C7 -97°, 0.57

### CC#CC/C(CC)=N\C

1: C3-C4-C5-C6 -92°; C4-C5-C6-C7 174°, 0.00
2: C3-C4-C5-C6 -93°; C4-C5-C6-C7 175°, 0.00
3: C3-C4-C5-C6 -101°; C4-C5-C6-C7 63°, 0.52
4: C3-C4-C5-C6 17°; C4-C5-C6-C7 71°, 0.57
5: C3-C4-C5-C6 -93°; C4-C5-C6-C7 -76°, 0.69

### CC#CC/C(CN)=N\C

1: C3-C4-C5-C6 96°; C4-C5-C6-N7 -175°; C5-C6-N7-H17 -50°, 0.00
2: C3-C4-C5-C6 96°; C4-C5-C6-N7 -174°; C5-C6-N7-H17 -46°, 0.01
3: C3-C4-C5-C6 -95°; C4-C5-C6-N7 -64°; C5-C6-N7-H17 -73°, 0.62
4: C3-C4-C5-C6 97°; C4-C5-C6-N7 -168°; C5-C6-N7-H17 -22°; hydrogen bond N7-H···N8 2.18 Å, 0.82
5: C3-C4-C5-C6 -52°; C4-C5-C6-N7 -39°; C5-C6-N7-H17 82°, 2.01

### CC#CC/C(COC)=N\C

1: C3-C4-C5-C6 -106°; C4-C5-C6-O7 48°; C5-C6-O7-C8 72°, 0.00
2: C3-C4-C5-C6 -99°; C4-C5-C6-O7 -53°; C5-C6-O7-C8 -69°, 0.12
3: C3-C4-C5-C6 -90°; C4-C5-C6-O7 -52°; C5-C6-O7-C8 179°, 0.32
4: C3-C4-C5-C6 -91°; C4-C5-C6-O7 -50°; C5-C6-O7-C8 178°, 0.32
5: C3-C4-C5-C6 -89°; C4-C5-C6-O7 -51°; C5-C6-O7-C8 177°, 0.34